# Star of single atoms of Be, Be21, computed

Start (Å):
Be (-0.06, 5.07, 0.06); Be (-0.42, 3.74, 0.05); Be (-0.88, 2.32, 0.07); Be (-1.31, 0.88, 0.09); Be (-1.70, -0.53, -0.06); Be (-2.31, -1.96, -0.00); Be (-2.65, -3.27, -0.10); Be (-1.15, -2.82, 0.09); Be (-0.06, -1.84, 0.03); Be (0.96, -1.17, 0.07); Be (2.27, -0.18, 0.09); Be (3.35, 0.58, 0.10); Be (4.44, 1.49, -0.14); Be (2.13, 1.54, 0.02); Be (0.78, 1.50, 0.00); Be (-2.17, 1.51, 0.13); Be (-3.60, 1.56, -0.08); Be (-3.32, 0.51, -0.03); Be (1.35, -2.90, 0.01); Be (2.52, -3.80, 0.08); Be (2.26, -1.89, 0.10)

Relaxed: Be21
Energy released: 1834 kcal/mol, ±2%